Bonds broken and formed (calculated, isolated molecules, 298.15 K, bond dissociation enthalpies in kcal/mol, ±0.6 kcal/mol):

CC(C)(C)c1ccc(C=O)cn1 + F → O=Cc1ccc(F)nc1 + CC(C)C; broken C-C in CC(C)(C)c1ccc(C=O)cn1 96.2, F-H in F 136.3; formed C-F in O=Cc1ccc(F)nc1 126.6, C-H in CC(C)C 96.8; ΔH 232.5 - 223.4 = 9.1 kcal/mol

CC(C)(C)c1ccc(F)cn1 + Br → Fc1ccc(Br)nc1 + CC(C)C; broken C-C in CC(C)(C)c1ccc(F)cn1 96.9, Br-H in Br 87.2; formed C-Br in Fc1ccc(Br)nc1 77.7, C-H in CC(C)C 96.8; ΔH 184.1 - 174.5 = 9.6 kcal/mol